## Calculated electron affinities of radicals (isolated molecules, 298.15 K, ±3 kJ/mol)

radical: anion | electron affinity (kJ/mol)
CP(CC(CC=O)B([O])O)c1nnsn1: CP(CC(CC=O)B([O-])O)c1nnsn1 | 353